Acidities of OCCCCCCS, computed (isolated molecules, 298.15 K, ±0.5 kcal/mol):

ion formed,atom,deprotonation enthalpy (kcal/mol)
OCCCCCC[S-],S,345.1